## Deprotonation enthalpy by substituent, computed (gas phase, 298.15 K, ±0.5 kcal/mol)

| substituent | molecule | product | deprotonation enthalpy (kcal/mol) |
| --- | --- | --- | --- |
| acetyl | COCC(N)CC(C)=O | COCC([NH-])CC(C)=O | 383.9 |
| trifluoromethyl | COCC(N)CC(F)(F)F | COCC([NH-])CC(F)(F)F | 385.5 |
| acetoxy | COCC(N)COC(C)=O | COCC([NH-])COC(C)=O | 386.5 |
| methylthio | COCC(N)CSC | COCC([NH-])CSC | 388.6 |
| methyl | CCC(N)COC | CCC([NH-])COC | 392.9 |